Calculated proton affinities (isolated molecules, 298.15 K, machine-learned potential, ±0.5 kcal/mol)

COCc1cc(C(C)=O)on1:

ion formed	atom	proton affinity (kcal/mol)
COCc1cc(C(C)=O)o[nH+]1	N	208.9
C[OH+]Cc1cc(C(C)=O)on1	O	193.5

COc1cc(-c2ccccc2)on1:

ion formed	atom	proton affinity (kcal/mol)
COc1cc(-c2ccccc2)o[nH+]1	N	215.7
C[OH+]c1cc(-c2ccccc2)on1	O	177.4

COc1cc(C(C)(C)C)on1:

ion formed	atom	proton affinity (kcal/mol)
COc1cc(C(C)(C)C)o[nH+]1	N	215.9
C[OH+]c1cc(C(C)(C)C)on1	O	177.9